# Bond lengths and angles, computed (gas phase, atoms numbered as in the SMILES, hydrogens last)

## CC(C)CC[C@@H](Cc1ccccc1)CC(F)(F)F

bond: length (Å)
C1-C2: 1.524
C2-C3: 1.523
C2-C4: 1.529
C4-C5: 1.525
C5-C6: 1.533
C6-C7: 1.537
C7-C8: 1.505
C8:C9: 1.394
C9:C10: 1.392
C10:C11: 1.389
C11:C12: 1.392
C12:C13: 1.389
C6-C14: 1.529
C14-C15: 1.504
C15-F16: 1.343
C15-F17: 1.341
C15-F18: 1.340
C13:C8: 1.397

angle: value (degrees)
C1-C2-C3: 110.1
C1-C2-C4: 112.2
C3-C2-C4: 110.1
C2-C4-C5: 113.6
C4-C5-C6: 115.4
C5-C6-C7: 111.1
C5-C6-C14: 114.8
C7-C6-C14: 109.0
C6-C7-C8: 113.3
C7-C8-C9: 121.3
C7-C8-C13: 120.2
C9-C8-C13: 118.5
C8-C9-C10: 120.9
C9-C10-C11: 120.1

## C[C@@H](CCN)CCCO

bond: length (Å)
C1-C2: 1.525
C2-C3: 1.533
C3-C4: 1.528
C4-N5: 1.470
C2-C6: 1.539
C6-C7: 1.529
C7-C8: 1.521
C8-O9: 1.411

angle: value (degrees)
C1-C2-C3: 110.0
C1-C2-C6: 112.1
C3-C2-C6: 116.2
C2-C3-C4: 114.8
C3-C4-N5: 111.3
C2-C6-C7: 118.1
C6-C7-C8: 116.2
C7-C8-O9: 112.7

## CC[C@@H](CC(=O)OC)N(C)C

bond: length (Å)
C1-C2: 1.523
C2-C3: 1.531
C3-C4: 1.528
C4-C5: 1.503
C5=O6: 1.205
C5-O7: 1.343
O7-C8: 1.431
C3-N9: 1.466
N9-C10: 1.450
N9-C11: 1.452

angle: value (degrees)
C1-C2-C3: 113.1
C2-C3-C4: 111.8
C2-C3-N9: 115.1
C4-C3-N9: 108.8
C3-C4-C5: 109.2
C4-C5-O6: 124.4
C4-C5-O7: 112.2
O6-C5-O7: 123.4
C5-O7-C8: 114.0
C3-N9-C10: 112.4
C3-N9-C11: 114.2
C10-N9-C11: 110.6

## CC[C@@H](CCC(C)(C)C)CNC(C)=O

bond: length (Å)
C1-C2: 1.523
C2-C3: 1.530
C3-C4: 1.529
C4-C5: 1.524
C5-C6: 1.537
C6-C7: 1.529
C6-C8: 1.528
C6-C9: 1.527
C3-C10: 1.531
C10-N11: 1.451
N11-C12: 1.358
C12-C13: 1.510
C12=O14: 1.220

angle: value (degrees)
C1-C2-C3: 114.8
C2-C3-C4: 110.0
C2-C3-C10: 112.1
C4-C3-C10: 112.1
C3-C4-C5: 114.0
C4-C5-C6: 115.9
C5-C6-C7: 110.6
C5-C6-C8: 107.6
C5-C6-C9: 111.2
C7-C6-C8: 108.8
C7-C6-C9: 109.6
C8-C6-C9: 108.9
C3-C10-N11: 113.3
C10-N11-C12: 122.7